Conformers, computed (isolated molecules, atoms numbered as in the SMILES, hydrogens last, ±0.1 kcal/mol)

CCO[C@@]12C[C@H](NO)[C@@H]1[C@@H]2O

| conformer | shape | energy above the lowest (kcal/mol) |
| --- | --- | --- |
| 1 | C1-C2-O3-C4 -173°; C2-O3-C4-C5 -58°; C5-C6-N7-O8 80°; C6-N7-O8-H21 -123°; C9-C10-O11-H24 -8° | 0.00 |
| 2 | C1-C2-O3-C4 179°; C2-O3-C4-C5 84°; C5-C6-N7-O8 81°; C6-N7-O8-H21 -124°; C9-C10-O11-H24 -8° | 0.19 |
| 3 | C1-C2-O3-C4 -63°; C2-O3-C4-C5 100°; C5-C6-N7-O8 81°; C6-N7-O8-H21 -123°; C9-C10-O11-H24 -7° | 0.55 |
| 4 | C1-C2-O3-C4 -174°; C2-O3-C4-C5 -61°; C5-C6-N7-O8 -172°; C6-N7-O8-H21 -124°; C9-C10-O11-H24 -154°; hydrogen bond N7-H···O11 2.18 Å | 1.70 |

CCO[C@@]12C[C@H](NO)[C@@H]1[C@H]2O

| conformer | shape | energy above the lowest (kcal/mol) |
| --- | --- | --- |
| 1 | C1-C2-O3-C4 -174°; C2-O3-C4-C5 -67°; C5-C6-N7-O8 180°; C6-N7-O8-H21 119°; C9-C10-O11-H24 89°; hydrogen bond O11-H···O3 2.13 Å | 0.00 |
| 2 | C1-C2-O3-C4 -178°; C2-O3-C4-C5 -68°; C5-C6-N7-O8 57°; C6-N7-O8-H21 124°; C9-C10-O11-H24 91°; hydrogen bond O11-H···O3 2.15 Å | 0.24 |
| 3 | C1-C2-O3-C4 179°; C2-O3-C4-C5 73°; C5-C6-N7-O8 180°; C6-N7-O8-H21 118°; C9-C10-O11-H24 65°; hydrogen bond O11-H···O3 2.17 Å | 0.85 |
| 4 | C1-C2-O3-C4 65°; C2-O3-C4-C5 -93°; C5-C6-N7-O8 82°; C6-N7-O8-H21 -126°; C9-C10-O11-H24 98°; hydrogen bond O11-H···O3 2.17 Å | 1.11 |

O=C[C@@H]1CO[C@@H](ON=O)C1

| conformer | shape | energy above the lowest (kcal/mol) |
| --- | --- | --- |
| 1 | O1-C2-C3-C4 123°; O5-C6-O7-N8 -85°; C6-O7-N8-O9 175° | 0.00 |
| 2 | O1-C2-C3-C4 -124°; O5-C6-O7-N8 -86°; C6-O7-N8-O9 175° | 0.59 |

CC(C)(C)CN(C#Cc1cc(O)nnc1O)c1cncnc1F

| conformer | shape | energy above the lowest (kcal/mol) |
| --- | --- | --- |
| 1 | C1-C2-C5-N6 -58°; C2-C5-N6-C7 88°; C10-C11-O12-H36 180°; N14-C15-O16-H37 1°; C5-N6-C17-C18 150° | 0.00 |
| 2 | C1-C2-C5-N6 66°; C2-C5-N6-C7 89°; C10-C11-O12-H36 -180°; N14-C15-O16-H37 0°; C5-N6-C17-C18 142° | 0.36 |
| 3 | C1-C2-C5-N6 63°; C2-C5-N6-C7 -80°; C10-C11-O12-H36 180°; N14-C15-O16-H37 0°; C5-N6-C17-C18 143° | 1.15 |
| 4 | C1-C2-C5-N6 60°; C2-C5-N6-C7 88°; C10-C11-O12-H36 180°; N14-C15-O16-H37 0°; C5-N6-C17-C18 -49° | 2.38 |